Proton affinities, computed (isolated molecules, 298.15 K, from a machine-learned potential, ±0.02 eV)

CS(=O)(=O)c1ccc2ccc(C(N)=O)cc2n1:

ion formed: atom; proton affinity (eV)
CS(=O)(=O)c1ccc2ccc(C(N)=O)cc2[nH+]1: N; 9.474
CS(=O)(=O)c1ccc2ccc(C(N)=[OH+])cc2n1: O; 9.026
CS(=O)(=[OH+])c1ccc2ccc(C(N)=O)cc2n1: O; 8.775

CC(=O)Nc1ccc(CO)[nH]1:

CC(=[OH+])Nc1ccc(CO)[nH]1: O; 9.274

CC(=O)NC1CCN(Br)C(=O)C1:

CC(=O)NC1CCN(Br)C(=[OH+])C1: O; 9.544
CC(=[OH+])NC1CCN(Br)C(=O)C1: O; 9.109

C#CCC(=O)NCC(F)(F)F:

C#CCC(=[OH+])NCC(F)(F)F: O; 8.817

CC(=O)Nc1cccc2cc(Cl)[nH]c12:

CC(=[OH+])Nc1cccc2cc(Cl)[nH]c12: O; 9.150

OC(CF)Cc1ccccc1:

[OH2+]C(CF)Cc1ccccc1: O; 8.417

CC(=O)N1CCCC1OCc1ccccc1C(=O)O:

CC(=[OH+])N1CCCC1OCc1ccccc1C(=O)O: O; 9.708
CC(=O)N1CCCC1[OH+]Cc1ccccc1C(=O)O: O; 9.604

CC(=O)OCC(C)(C)N:

CC(=O)OCC(C)(C)[NH3+]: N; 9.931